One bond to hydrogen stretched or pressed, computed positions (Å) and forces (eV/Å, ±0.009). Atoms in the order of the SMILES, hydrogens last

molecule	bond	relaxed length (Å)	length (Å)	force on H, away from its neighbour (eV/Å)	energy above the relaxed shape (eV)
Cc1ccc([C@H](C)CN)cc1	C10–H25	1.082	1.407	-4.718	1.034

Cc1ccc([C@H](C)CN)cc1

atom	x (Å)	y (Å)	z (Å)	Fx (eV/Å)	Fy (eV/Å)	Fz (eV/Å)
C1	-2.653	2.726	-1.171	-0.001	0.008	0.009
C2	-1.558	1.769	-0.792	0.018	-0.082	-0.008
C3	-1.645	0.415	-1.114	-0.043	-0.034	-0.032
C4	-0.644	-0.476	-0.749	-0.030	0.114	0.003
C5	0.484	-0.043	-0.048	0.363	0.065	0.223
C6	1.568	-1.012	0.362	0.045	-0.082	-0.002
C7	2.160	-1.745	-0.839	-0.007	-0.016	0.007
C8	1.043	-2.008	1.392	-0.042	0.016	-0.012
N9	0.606	-1.311	2.597	-0.035	0.003	-0.004
C10	0.567	1.309	0.278	3.139	1.341	2.006
C11	-0.436	2.201	-0.090	0.277	0.231	0.202
H12	-3.145	2.413	-2.091	0.006	-0.004	0.008
H13	-3.413	2.781	-0.391	0.003	-0.011	0.004
H14	-2.261	3.730	-1.320	0.010	0.020	-0.003
H15	-2.507	0.056	-1.663	0.018	-0.001	0.006
H16	-0.742	-1.520	-1.019	0.021	0.008	0.014
H17	2.358	-0.436	0.849	-0.036	0.023	-0.013
H18	2.546	-1.037	-1.571	0.007	0.001	-0.008
H19	1.409	-2.362	-1.334	0.006	0.001	0.004
H20	2.977	-2.397	-0.527	-0.017	0.014	-0.001
H21	0.255	-2.612	0.922	0.006	-0.008	0.007
H22	1.849	-2.689	1.668	0.019	-0.002	-0.005
H23	-0.165	-0.692	2.373	0.032	-0.002	0.010
H24	0.259	-1.970	3.281	0.005	-0.007	0.002
H25	1.686	1.774	0.993	-3.747	-1.573	-2.396
H26	-0.340	3.248	0.172	-0.018	-0.026	-0.019